Computed bond lengths and angles (gas phase, atoms numbered as in the SMILES, hydrogens last)

**C=CC1CCN(C(F)(F)F)CC1**

bond,length (Å)
C1=C2,1.332
C2-C3,1.496
C3-C4,1.529
C4-C5,1.518
C5-N6,1.467
N6-C7,1.398
C7-F8,1.357
C7-F9,1.333
C7-F10,1.333
N6-C11,1.467
C11-C12,1.518
C12-C3,1.529

angle,value (degrees)
C1-C2-C3,124.8
C2-C3-C4,111.3
C2-C3-C12,111.2
C4-C3-C12,108.9
C3-C4-C5,111.4
C4-C5-N6,109.5
C5-N6-C7,113.2
C5-N6-C11,111.6
C7-N6-C11,113.2
N6-C7-F8,114.2
N6-C7-F9,111.1
N6-C7-F10,111.1
F8-C7-F9,106.0
F8-C7-F10,106.0

**C=CC1CCN(N)CC1**

bond,length (Å)
C1=C2,1.332
C2-C3,1.495
C3-C4,1.529
C4-C5,1.519
C5-N6,1.457
N6-N7,1.425
N6-C8,1.455
C8-C9,1.519
C9-C3,1.529

angle,value (degrees)
C1-C2-C3,124.7
C2-C3-C4,111.3
C2-C3-C9,111.5
C4-C3-C9,108.8
C3-C4-C5,111.0
C4-C5-N6,110.8
C5-N6-N7,111.7
C5-N6-C8,110.7
N7-N6-C8,107.7
N6-C8-C9,110.5
C8-C9-C3,111.3

**C=CC1CCN(OC(C)=O)CC1**

bond,length (Å)
C1=C2,1.332
C2-C3,1.499
C3-C4,1.531
C4-C5,1.520
C5-N6,1.461
N6-O7,1.447
O7-C8,1.358
C8-C9,1.502
C8=O10,1.198
N6-C11,1.458
C11-C12,1.521
C12-C3,1.523

angle,value (degrees)
C1-C2-C3,126.3
C2-C3-C4,110.6
C2-C3-C12,114.5
C4-C3-C12,109.1
C3-C4-C5,111.1
C4-C5-N6,108.5
C5-N6-O7,106.8
C5-N6-C11,110.9
O7-N6-C11,103.8
N6-O7-C8,112.9
O7-C8-C9,109.5
O7-C8-O10,124.8
C9-C8-O10,125.6
N6-C11-C12,108.5